## Acidities of OCc1ccnc(F)n1 (calculated, gas phase, 298.15 K, ±0.02 eV)

ion formed	atom	deprotonation enthalpy (eV)
[O-]Cc1ccnc(F)n1	O	15.568